Reaction enthalpies from bond strengths (computed, gas phase, 298.15 K, bond dissociation enthalpies in kcal/mol, ±0.5 kcal/mol)

C#Cc1cnc(Cl)nc1 + hydrogen ([H][H]) → acetylene (C#C) + Clc1ncccn1
Broken: C-C in C#Cc1cnc(Cl)nc1 141.4, H-H in hydrogen ([H][H]) 104.1
Formed: C-H in acetylene (C#C) 133.2, C-H in Clc1ncccn1 115.5
ΔH = 245.5 - 248.7 = -3.2 kcal/mol